Geometry and vibrations of [SiH3]CSCc1ccc(Cl)cc1, C8H11ClSSi, computed (gas phase, Å, at the energy minimum)

22
C8H11ClSSi
Si 3.0405 -2.2494 0.2931
C 1.8844 -0.8823 -0.2711
S 2.0585 0.5466 0.8074
C 0.8794 1.6920 0.0353
C -0.5239 1.1673 0.0038
C -1.2686 1.0565 1.1794
C -2.5620 0.5561 1.1612
C -3.1153 0.1528 -0.0493
Cl -4.7292 -0.4732 -0.0815
C -2.3962 0.2459 -1.2303
C -1.1007 0.7543 -1.1939
H 2.7193 -2.6361 1.6788
H 4.4386 -1.7868 0.2250
H 2.8664 -3.4146 -0.5958
H 2.1282 -0.6063 -1.2997
H 0.8547 -1.2450 -0.2470
H 1.2255 1.9305 -0.9702
H 0.9461 2.5965 0.6399
H -0.8263 1.3587 2.1194
H -3.1402 0.4765 2.0696
H -2.8431 -0.0729 -2.1601
H -0.5362 0.8328 -2.1140

Harmonic vibrations (cm^-1): 23, 33, 47, 91, 125, 137, 160, 247, 261, 336, 368, 412, 420, 516, 530, 562, 641, 652, 713, 737, 747, 802, 829, 835, 841, 849, 902, 942, 962, 963, 967, 981, 1036, 1095, 1116, 1119, 1145, 1183, 1196, 1229, 1270, 1312, 1338, 1436, 1441, 1470, 1530, 1622, 1646, 2255, 2264, 2268, 3026, 3052, 3085, 3109, 3177, 3183, 3212, 3213
Zero-point energy: 428.6 kJ/mol
Entropy at 298.15 K (vibrations below 60 cm^-1 counted as 60): 471.0 J/(mol K)
Rotational constants (GHz): 1.384, 0.303, 0.277